Calculated conformers (gas phase, atoms numbered as in the SMILES, hydrogens last, ±0.004 eV):

CC(=O)O[C@H]1C[C@H](F)OC1=O:

conformer	shape	relative energy (eV)
1	C1-C2-O4-C5 -176°; C2-O4-C5-C6 -68°	0.000
2	C1-C2-O4-C5 174°; C2-O4-C5-C6 150°	0.011
3	C1-C2-O4-C5 -178°; C2-O4-C5-C6 -64°	0.044
4	C1-C2-O4-C5 178°; C2-O4-C5-C6 83°	0.112

CC(=O)O[C@H]1C[C@@H](F)OC1=O:

conformer	shape	relative energy (eV)
1	C1-C2-O4-C5 178°; C2-O4-C5-C6 82°	0.000
2	C1-C2-O4-C5 174°; C2-O4-C5-C6 150°	0.007
3	C1-C2-O4-C5 -177°; C2-O4-C5-C6 -69°	0.024
4	C1-C2-O4-C5 -5°; C2-O4-C5-C6 164°	0.304

CC(=O)O[C@H]1C[C@H](N)C(=O)O1:

conformer	shape	relative energy (eV)
1	C1-C2-O4-C5 175°; C2-O4-C5-C6 162°; C6-C7-N8-H19 -152°	0.000
2	C1-C2-O4-C5 178°; C2-O4-C5-C6 85°; C6-C7-N8-H19 -177°	0.008
3	C1-C2-O4-C5 -180°; C2-O4-C5-C6 86°; C6-C7-N8-H19 -177°	0.010
4	C1-C2-O4-C5 -178°; C2-O4-C5-C6 -58°; C6-C7-N8-H19 -62°	0.058
5	C1-C2-O4-C5 177°; C2-O4-C5-C6 162°; C6-C7-N8-H19 -169°	0.090

CC(=O)O[C@H]1C[C@@H](N)C(=O)O1:

conformer	shape	relative energy (eV)
1	C1-C2-O4-C5 175°; C2-O4-C5-C6 161°; C6-C7-N8-H19 172°	0.000
2	C1-C2-O4-C5 -177°; C2-O4-C5-C6 -59°; C6-C7-N8-H19 -179°; hydrogen bond N8-H···O3 2.25 Å	0.004
3	C1-C2-O4-C5 177°; C2-O4-C5-C6 161°; C6-C7-N8-H19 62°	0.022
4	C1-C2-O4-C5 177°; C2-O4-C5-C6 162°; C6-C7-N8-H19 -92°	0.039
5	C1-C2-O4-C5 175°; C2-O4-C5-C6 163°; C6-C7-N8-H19 -74°	0.080

CC(=O)O[C@H]1C[C@H](OC(C)=O)C(=O)O1:

conformer	shape	relative energy (eV)
1	C1-C2-O4-C5 -177°; C2-O4-C5-C6 -58°; C6-C7-O8-C9 -67°; C7-O8-C9-C10 -177°	0.000
2	C1-C2-O4-C5 175°; C2-O4-C5-C6 162°; C6-C7-O8-C9 83°; C7-O8-C9-C10 178°	0.007
3	C1-C2-O4-C5 176°; C2-O4-C5-C6 162°; C6-C7-O8-C9 150°; C7-O8-C9-C10 173°	0.011
4	C1-C2-O4-C5 178°; C2-O4-C5-C6 85°; C6-C7-O8-C9 85°; C7-O8-C9-C10 178°	0.027
5	C1-C2-O4-C5 178°; C2-O4-C5-C6 85°; C6-C7-O8-C9 150°; C7-O8-C9-C10 174°	0.029

CC(=O)O[C@H]1C[C@@H](OC(C)=O)C(=O)O1:

conformer	shape	relative energy (eV)
1	C1-C2-O4-C5 176°; C2-O4-C5-C6 161°; C6-C7-O8-C9 -81°; C7-O8-C9-C10 -177°	0.000
2	C1-C2-O4-C5 178°; C2-O4-C5-C6 162°; C6-C7-O8-C9 -151°; C7-O8-C9-C10 -173°	0.007
3	C1-C2-O4-C5 175°; C2-O4-C5-C6 162°; C6-C7-O8-C9 68°; C7-O8-C9-C10 176°	0.023
4	C1-C2-O4-C5 177°; C2-O4-C5-C6 79°; C6-C7-O8-C9 -151°; C7-O8-C9-C10 -174°	0.042
5	C1-C2-O4-C5 177°; C2-O4-C5-C6 83°; C6-C7-O8-C9 -85°; C7-O8-C9-C10 -177°	0.044